Calculated enthalpies of homolysis (gas phase, 298.15 K, some bonds left out, ±0.02 eV)

CC=C=CC(C)C:

| bond | radicals formed | enthalpy of homolysis (eV) |
| --- | --- | --- |
| C-C | C[CH]C=C=CC + [CH3] | 3.286 |
| C-C | [CH]=C=CC + C[CH]C | 3.365 |
| C-C | [CH3] + [CH]=C=CC(C)C | 3.460 |
| C-H | CC=C=C[C](C)C + [H] | 3.650 |
| C-H | C[C]=C=CC(C)C + [H] | 3.803 |
| C-H | CC=C=[C]C(C)C + [H] | 3.819 |
| C-H | [CH2]C=C=CC(C)C + [H] | 3.849 |
| C-H | [CH2]C(C)C=C=CC + [H] | 4.433 |

O=[N+]([O-])C1CCO1:

| bond | radicals formed | enthalpy of homolysis (eV) |
| --- | --- | --- |
| C-N | O=[N+][O-] + [CH]1CCO1 | 2.595 |
| C-H | O=[N+]([O-])[C]1CCO1 + [H] | 4.006 |
| C-H | O=[N+]([O-])C1C[CH]O1 + [H] | 4.301 |
| C-H | O=[N+]([O-])C1[CH]CO1 + [H] | 4.473 |

C=CBCS(C)=O:

| bond | radicals formed | enthalpy of homolysis (eV) |
| --- | --- | --- |
| C-S | [CH2]BC=C + C[S]=O | 2.038 |
| C-S | C=CBC[S]=O + [CH3] | 2.346 |
| C-H | C=CB[CH]S(C)=O + [H] | 3.844 |
| C-H | C=[C]BCS(C)=O + [H] | 4.196 |
| C-H | [CH2]S(=O)CBC=C + [H] | 4.390 |
| B-H | C=C[B]CS(C)=O + [H] | 4.534 |
| C-H | [CH]=CBCS(C)=O + [H] | 4.726 |
| C-B | [CH]=C + [BH]CS(C)=O | 5.049 |

NC1CCCC(Cl)N1:

| bond | radicals formed | enthalpy of homolysis (eV) |
| --- | --- | --- |
| C-Cl | NC1CCC[CH]N1 + [Cl] | 3.616 |
| C-N | [NH2] + ClC1CCC[CH]N1 | 3.669 |
| C-H | N[C]1CCCC(Cl)N1 + [H] | 4.014 |
| C-H | NC1CCC[C](Cl)N1 + [H] | 4.123 |
| C-H | NC1C[CH]CC(Cl)N1 + [H] | 4.320 |
| N-H | NC1CCCC(Cl)[N]1 + [H] | 4.332 |
| C-H | NC1[CH]CCC(Cl)N1 + [H] | 4.372 |
| N-H | [NH]C1CCCC(Cl)N1 + [H] | 4.402 |

CC(=O)C1CC1CO:

| bond | radicals formed | enthalpy of homolysis (eV) |
| --- | --- | --- |
| C-C | [CH3] + O=[C]C1CC1CO | 3.699 |
| C-O | [CH2]C1CC1C(C)=O + [OH] | 3.943 |
| C-H | CC(=O)C1CC1[CH]O + [H] | 3.954 |
| C-C | C[C]=O + OCC1[CH]C1 | 4.123 |
| C-C | CC(=O)C1[CH]C1 + [CH2]O | 4.179 |
| C-H | [CH2]C(=O)C1CC1CO + [H] | 4.179 |
| C-H | CC(=O)[C]1CC1CO + [H] | 4.441 |
| O-H | CC(=O)C1CC1C[O] + [H] | 4.530 |
| C-H | CC(=O)C1C[C]1CO + [H] | 4.556 |
| C-H | CC(=O)C1[CH]C1CO + [H] | 4.705 |

FCN1C=CNC=C1:

| bond | radicals formed | enthalpy of homolysis (eV) |
| --- | --- | --- |
| C-N | [CH2]F + C1=CNC=C[N]1 | 2.388 |
| N-H | FCN1C=C[N]C=C1 + [H] | 2.812 |
| C-H | F[CH]N1C=CNC=C1 + [H] | 4.207 |
| C-H | FCN1[C]=CNC=C1 + [H] | 4.405 |
| C-H | FCN1C=[C]NC=C1 + [H] | 4.448 |
| C-F | [F] + [CH2]N1C=CNC=C1 | 4.667 |

CSc1coc(Cl)n1:

| bond | radicals formed | enthalpy of homolysis (eV) |
| --- | --- | --- |
| C-S | [CH3] + [S]c1coc(Cl)n1 | 2.903 |
| C-S | C[S] + Clc1n[c]co1 | 4.029 |
| C-H | [CH2]Sc1coc(Cl)n1 + [H] | 4.149 |
| C-Cl | CSc1co[c]n1 + [Cl] | 4.290 |
| C-H | CSc1[c]oc(Cl)n1 + [H] | 5.291 |